**Computed enthalpies of homolysis (isolated molecules, 298.15 K, machine-learned potential, ±0.5 kcal/mol)**

**O=C(S)CCCO**

{"bond": "C-S", "radicals_formed": "O=[C]CCCO + [SH] (sulfanyl radical)", "enthalpy_of_homolysis_kcal_per_mol": 74.7}
{"bond": "C-C", "radicals_formed": "O=[C]S + [CH2]CCO", "enthalpy_of_homolysis_kcal_per_mol": 82.6}
{"bond": "C-C", "radicals_formed": "[CH2]C(=O)S + [CH2]CO", "enthalpy_of_homolysis_kcal_per_mol": 86.1}
{"bond": "C-C", "radicals_formed": "[CH2]CC(=O)S + [CH2]O", "enthalpy_of_homolysis_kcal_per_mol": 87.6}
{"bond": "S-H", "radicals_formed": "O=C([S])CCCO + [H] (hydrogen atom)", "enthalpy_of_homolysis_kcal_per_mol": 88.6}
{"bond": "C-H", "radicals_formed": "O=C(S)[CH]CCO + [H] (hydrogen atom)", "enthalpy_of_homolysis_kcal_per_mol": 92.5}
{"bond": "C-H", "radicals_formed": "O=C(S)CC[CH]O + [H] (hydrogen atom)", "enthalpy_of_homolysis_kcal_per_mol": 94.0}
{"bond": "C-O", "radicals_formed": "[CH2]CCC(=O)S + [OH] (hydroxyl radical)", "enthalpy_of_homolysis_kcal_per_mol": 95.2}
{"bond": "C-H", "radicals_formed": "O=C(S)C[CH]CO + [H] (hydrogen atom)", "enthalpy_of_homolysis_kcal_per_mol": 98.7}
{"bond": "O-H", "radicals_formed": "[O]CCCC(=O)S + [H] (hydrogen atom)", "enthalpy_of_homolysis_kcal_per_mol": 104.9}

**COC(=O)c1ccccc1C(C)C**

{"bond": "C-C", "radicals_formed": "C[CH]c1ccccc1C(=O)OC + [CH3] (methyl radical)", "enthalpy_of_homolysis_kcal_per_mol": 76.1}
{"bond": "C-O", "radicals_formed": "[CH3] (methyl radical) + CC(C)c1ccccc1C([O])=O", "enthalpy_of_homolysis_kcal_per_mol": 86.0}
{"bond": "C-H", "radicals_formed": "COC(=O)c1ccccc1[C](C)C + [H] (hydrogen atom)", "enthalpy_of_homolysis_kcal_per_mol": 89.3}
{"bond": "C-O", "radicals_formed": "C[O] (methoxy radical) + CC(C)c1ccccc1[C]=O", "enthalpy_of_homolysis_kcal_per_mol": 97.9}
{"bond": "C-C", "radicals_formed": "COC(=O)c1[c]cccc1 + C[CH]C (isopropyl radical)", "enthalpy_of_homolysis_kcal_per_mol": 98.6}
{"bond": "C-H", "radicals_formed": "[CH2]OC(=O)c1ccccc1C(C)C + [H] (hydrogen atom)", "enthalpy_of_homolysis_kcal_per_mol": 99.1}
{"bond": "C-H", "radicals_formed": "[CH2]C(C)c1ccccc1C(=O)OC + [H] (hydrogen atom)", "enthalpy_of_homolysis_kcal_per_mol": 102.2}
{"bond": "C-C", "radicals_formed": "CO[C]=O + CC(C)c1[c]cccc1", "enthalpy_of_homolysis_kcal_per_mol": 104.0}
{"bond": "C-H", "radicals_formed": "COC(=O)c1ccc[c]c1C(C)C + [H] (hydrogen atom)", "enthalpy_of_homolysis_kcal_per_mol": 111.5}
{"bond": "C-H", "radicals_formed": "COC(=O)c1cc[c]cc1C(C)C + [H] (hydrogen atom)", "enthalpy_of_homolysis_kcal_per_mol": 112.4}
{"bond": "C-H", "radicals_formed": "COC(=O)c1[c]cccc1C(C)C + [H] (hydrogen atom)", "enthalpy_of_homolysis_kcal_per_mol": 112.9}
{"bond": "C-H", "radicals_formed": "COC(=O)c1c[c]ccc1C(C)C + [H] (hydrogen atom)", "enthalpy_of_homolysis_kcal_per_mol": 113.2}

**CS(=O)(=O)Cc1ccc(F)cc1**

{"bond": "C-S", "radicals_formed": "C[S](=O)=O + [CH2]c1ccc(F)cc1", "enthalpy_of_homolysis_kcal_per_mol": 60.7}
{"bond": "C-S", "radicals_formed": "[CH3] (methyl radical) + O=[S](=O)Cc1ccc(F)cc1", "enthalpy_of_homolysis_kcal_per_mol": 72.3}
{"bond": "C-H", "radicals_formed": "CS(=O)(=O)[CH]c1ccc(F)cc1 + [H] (hydrogen atom)", "enthalpy_of_homolysis_kcal_per_mol": 91.8}
{"bond": "C-H", "radicals_formed": "[CH2]S(=O)(=O)Cc1ccc(F)cc1 + [H] (hydrogen atom)", "enthalpy_of_homolysis_kcal_per_mol": 104.7}
{"bond": "C-C", "radicals_formed": "[CH2]S(C)(=O)=O + Fc1cc[c]cc1", "enthalpy_of_homolysis_kcal_per_mol": 107.3}
{"bond": "C-H", "radicals_formed": "CS(=O)(=O)Cc1[c]cc(F)cc1 + [H] (hydrogen atom)", "enthalpy_of_homolysis_kcal_per_mol": 114.4}
{"bond": "C-H", "radicals_formed": "CS(=O)(=O)Cc1c[c]c(F)cc1 + [H] (hydrogen atom)", "enthalpy_of_homolysis_kcal_per_mol": 115.5}
{"bond": "C-F", "radicals_formed": "CS(=O)(=O)Cc1cc[c]cc1 + [F] (fluorine atom)", "enthalpy_of_homolysis_kcal_per_mol": 126.5}